Computed reaction enthalpies from bond strengths (isolated molecules, 298.15 K, bond dissociation enthalpies in kJ/mol, from a machine-learned potential, ±2 kJ/mol)

CS(=O)(=O)CNCC=O + water, O -> O=CCO + CS(=O)(=O)CN; broken C-N in CS(=O)(=O)CNCC=O 328.0, O-H in water, O 496.4; formed C-O in O=CCO 369.5, N-H in CS(=O)(=O)CN 427.3; ΔH 824.4 - 796.8 = 27.6 kJ/mol

CSCNCC(C)=O + chlorine, ClCl -> CSC(Cl)NCC(C)=O + hydrogen chloride, Cl; broken C-H in CSCNCC(C)=O 378.7, Cl-Cl in chlorine, ClCl 242.0; formed C-Cl in CSC(Cl)NCC(C)=O 318.8, H-Cl in hydrogen chloride, Cl 431.1; ΔH 620.7 - 749.9 = -129.2 kJ/mol